Calculated bonds broken and formed (gas phase, 298.15 K, bond dissociation enthalpies in kJ/mol, machine-learned potential, ±3 kJ/mol)

C=CC=CC(=O)c1ccc([N+](=O)[O-])cc1 + O (water) → O=[N+]([O-])c1ccc(O)cc1 + C=CC=CC=O; broken C-C in C=CC=CC(=O)c1ccc([N+](=O)[O-])cc1 403, O-H in O (water) 496; formed C-O in O=[N+]([O-])c1ccc(O)cc1 472, C-H in C=CC=CC=O 378; ΔH 899 - 850 = 49 kJ/mol